Conformers, computed (gas phase, atoms numbered as in the SMILES, hydrogens last, ±0.4 kJ/mol)

**Cc1ccc([C@H]2C=C[C@H](N)C=C2)cc1**

conformer: shape | relative energy (kJ/mol)
- 1: C4-C5-C6-C7 115°; C8-C9-N10-H24 -55° | 0.0
- 2: C4-C5-C6-C7 118°; C8-C9-N10-H24 178° | 9.6

**CCO[C@@H](/N=C/c1cccnc1S)C(=O)c1nnc(F)c(N)n1**

- 1: C1-C2-O3-C4 -69°; C2-O3-C4-N5 105°; O3-C4-N5-C6 7°; N5-C6-C7-C8 -13°; N11-C12-S13-H34 -1° | 0.0
- 2: C1-C2-O3-C4 180°; C2-O3-C4-N5 160°; O3-C4-N5-C6 2°; N5-C6-C7-C8 -178°; N11-C12-S13-H34 180° | 0.7
- 3: C1-C2-O3-C4 84°; C2-O3-C4-N5 91°; O3-C4-N5-C6 5°; N5-C6-C7-C8 180°; N11-C12-S13-H34 -178° | 2.9
- 4: C1-C2-O3-C4 -178°; C2-O3-C4-N5 85°; O3-C4-N5-C6 12°; N5-C6-C7-C8 -179°; N11-C12-S13-H34 179° | 3.0
- 5: C1-C2-O3-C4 -70°; C2-O3-C4-N5 103°; O3-C4-N5-C6 12°; N5-C6-C7-C8 -178°; N11-C12-S13-H34 179° | 6.4

**CCO[C@@H](/N=C\c1cccnc1S)C(=O)c1nnc(F)c(N)n1**

- 1: C1-C2-O3-C4 -175°; C2-O3-C4-N5 75°; O3-C4-N5-C6 17°; N5-C6-C7-C8 53°; N11-C12-S13-H34 7° | 0.0
- 2: C1-C2-O3-C4 165°; C2-O3-C4-N5 -57°; O3-C4-N5-C6 177°; N5-C6-C7-C8 -104°; N11-C12-S13-H34 6° | 0.5
- 3: C1-C2-O3-C4 -77°; C2-O3-C4-N5 171°; O3-C4-N5-C6 -136°; N5-C6-C7-C8 58°; N11-C12-S13-H34 6° | 1.6